Vibrations, calculated (gas phase, harmonic):

CN(C)[C@@H]1[C@@H](CC(=O)c2nnns2)C[C@H]2CCS[C@@H]2[C@H]1SCC=O, C15H22N4O2S3:

Harmonic vibrations (cm^-1): 30, 35, 42, 53, 64, 77, 90, 108, 112, 124, 162, 166, 169, 187, 194, 199, 215, 220, 226, 235, 256, 277, 286, 304, 327, 343, 366, 395, 429, 460, 463, 474, 492, 507, 539, 567, 588, 621, 649, 655, 665, 681, 692, 701, 752, 762, 778, 796, 840, 860, 899, 913, 924, 927, 946, 991, 997, 1011, 1020, 1042, 1050, 1062, 1070, 1077, 1086, 1109, 1115, 1120, 1128, 1138, 1165, 1171, 1183, 1188, 1199, 1210, 1214, 1226, 1259, 1265, 1273, 1293, 1300, 1301, 1309, 1321, 1331, 1337, 1350, 1362, 1380, 1384, 1388, 1404, 1407, 1411, 1434, 1448, 1465, 1470, 1474, 1480, 1489, 1496, 1500, 1506, 1513, 1531, 1718, 1784, 2932, 2998, 3008, 3010, 3011, 3017, 3028, 3035, 3037, 3040, 3051, 3069, 3072, 3073, 3086, 3089, 3089, 3095, 3096, 3116, 3125, 3132
Zero-point energy: 969 kJ/mol
Entropy at 298.15 K (vibrations below 60 cm^-1 counted as 60): 683.4 J/(mol K)
Rotational constants (GHz): 0.335, 0.129, 0.113

CN(C)[C@@H]1[C@H](CC(=O)c2nnns2)C[C@@H]2CCS[C@@H]2[C@@H]1SCC=O, C15H22N4O2S3:

Harmonic vibrations (cm^-1): 27, 44, 48, 52, 62, 75, 93, 100, 112, 131, 132, 174, 180, 195, 202, 208, 219, 220, 239, 261, 264, 270, 298, 317, 320, 326, 376, 398, 444, 462, 467, 494, 503, 519, 538, 582, 605, 615, 642, 651, 668, 698, 706, 744, 748, 781, 811, 831, 866, 882, 888, 903, 925, 927, 951, 956, 980, 990, 1000, 1026, 1044, 1049, 1054, 1062, 1075, 1088, 1107, 1111, 1125, 1143, 1163, 1182, 1186, 1191, 1209, 1228, 1230, 1237, 1255, 1257, 1259, 1276, 1288, 1300, 1311, 1320, 1329, 1350, 1354, 1362, 1372, 1390, 1399, 1412, 1415, 1436, 1450, 1456, 1465, 1473, 1476, 1483, 1487, 1492, 1500, 1506, 1513, 1528, 1719, 1760, 2961, 2998, 3002, 3015, 3020, 3021, 3039, 3042, 3046, 3052, 3054, 3063, 3069, 3071, 3072, 3094, 3114, 3115, 3122, 3128, 3143, 3181
Zero-point energy: 972 kJ/mol
Entropy at 298.15 K (vibrations below 60 cm^-1 counted as 60): 680.4 J/(mol K)
Rotational constants (GHz): 0.289, 0.148, 0.120

CN(C)[C@@H]1[C@H](CC(=O)c2nnns2)C[C@@H]2CCS[C@@H]2[C@H]1SCC=O, C15H22N4O2S3:

Harmonic vibrations (cm^-1): 22, 38, 42, 58, 64, 73, 79, 104, 121, 126, 156, 166, 178, 189, 195, 213, 221, 227, 239, 243, 278, 291, 296, 309, 327, 355, 363, 386, 433, 445, 466, 490, 496, 516, 530, 550, 583, 611, 637, 650, 670, 677, 698, 707, 755, 767, 803, 847, 857, 886, 892, 899, 924, 928, 969, 986, 995, 1013, 1023, 1035, 1051, 1053, 1065, 1075, 1080, 1091, 1105, 1119, 1124, 1139, 1163, 1179, 1190, 1195, 1200, 1202, 1219, 1229, 1247, 1258, 1265, 1276, 1284, 1302, 1313, 1325, 1336, 1342, 1353, 1359, 1376, 1380, 1385, 1394, 1413, 1424, 1444, 1458, 1466, 1467, 1474, 1486, 1487, 1499, 1501, 1503, 1509, 1525, 1694, 1761, 2940, 3006, 3017, 3020, 3027, 3036, 3039, 3047, 3054, 3063, 3064, 3068, 3070, 3072, 3079, 3080, 3090, 3098, 3115, 3126, 3138, 3156
Zero-point energy: 971 kJ/mol
Entropy at 298.15 K (vibrations below 60 cm^-1 counted as 60): 680.8 J/(mol K)
Rotational constants (GHz): 0.344, 0.130, 0.120

COC[C@@H]1CCC=C[C@@H]1C1CC1, C11H18O:

Harmonic vibrations (cm^-1): 64, 82, 106, 119, 138, 169, 209, 244, 256, 283, 324, 356, 397, 480, 496, 549, 578, 698, 748, 772, 821, 830, 882, 900, 926, 938, 966, 975, 992, 1008, 1032, 1050, 1068, 1074, 1077, 1125, 1133, 1137, 1155, 1176, 1185, 1203, 1210, 1213, 1226, 1246, 1269, 1274, 1306, 1315, 1328, 1376, 1386, 1392, 1421, 1428, 1434, 1474, 1480, 1485, 1499, 1500, 1510, 1515, 1526, 1700, 2971, 2990, 3004, 3015, 3020, 3028, 3032, 3043, 3061, 3075, 3135, 3139, 3143, 3147, 3152, 3169, 3226, 3239
Zero-point energy: 711 kJ/mol
Entropy at 298.15 K (vibrations below 60 cm^-1 counted as 60): 452.7 J/(mol K)
Rotational constants (GHz): 1.210, 0.762, 0.528

COC[C@@H]1CCC=C[C@H]1C1CC1, C11H18O:

Harmonic vibrations (cm^-1): 55, 74, 93, 122, 125, 168, 230, 234, 248, 300, 324, 358, 419, 445, 469, 546, 635, 685, 747, 787, 829, 840, 869, 899, 917, 940, 954, 965, 991, 1003, 1045, 1051, 1063, 1075, 1082, 1114, 1137, 1142, 1160, 1168, 1188, 1204, 1217, 1221, 1224, 1234, 1264, 1277, 1301, 1302, 1327, 1376, 1386, 1401, 1415, 1421, 1433, 1472, 1480, 1485, 1499, 1500, 1511, 1516, 1527, 1700, 2971, 2989, 2996, 3012, 3013, 3021, 3036, 3043, 3059, 3086, 3136, 3137, 3140, 3145, 3145, 3168, 3225, 3238
Zero-point energy: 710 kJ/mol
Entropy at 298.15 K (vibrations below 60 cm^-1 counted as 60): 455.5 J/(mol K)
Rotational constants (GHz): 1.050, 0.849, 0.514

CN(C)C[Si](C)(C)c1ccccc1, C11H19NSi:

Harmonic vibrations (cm^-1): 26, 32, 49, 89, 119, 130, 155, 168, 180, 200, 215, 250, 269, 285, 302, 346, 373, 397, 409, 451, 482, 627, 642, 689, 702, 707, 712, 738, 752, 782, 811, 856, 866, 870, 876, 934, 993, 1009, 1014, 1049, 1064, 1073, 1095, 1120, 1138, 1161, 1174, 1188, 1209, 1275, 1286, 1291, 1298, 1300, 1333, 1357, 1442, 1450, 1457, 1461, 1463, 1468, 1470, 1477, 1490, 1501, 1504, 1515, 1522, 1615, 1638, 2879, 2928, 2934, 3027, 3027, 3030, 3071, 3079, 3109, 3112, 3115, 3119, 3119, 3128, 3152, 3167, 3181, 3191, 3203
Zero-point energy: 724 kJ/mol
Entropy at 298.15 K (vibrations below 60 cm^-1 counted as 60): 522.9 J/(mol K)
Rotational constants (GHz): 0.974, 0.467, 0.404